## Computed geometry and vibrations (isolated molecules, Å, at the energy minimum)

### N/C(O)=C/C(=O)CC(F)(F)F, C5H6F3NO2

Harmonic vibrations (cm^-1): 23, 62, 81, 178, 180, 224, 238, 289, 348, 410, 432, 487, 516, 541, 562, 590, 684, 729, 752, 781, 867, 934, 982, 1018, 1054, 1081, 1094, 1180, 1212, 1287, 1303, 1317, 1378, 1440, 1471, 1537, 1628, 1649, 1716, 2716, 3087, 3156, 3241, 3624, 3759
Zero-point energy: 74.1 kcal/mol
Entropy at 298.15 K (vibrations below 60 cm^-1 counted as 60): 427.8 J/(mol K)
Rotational constants (GHz): 2.321, 0.580, 0.517

17
N/C(O)=C/C(=O)CC(F)(F)F C5H6F3NO2
H -0.8940 2.4404 0.8618
C -0.0171 -0.5059 -0.5923
F 1.4772 3.2543 1.2011
F 1.1404 1.3808 2.2107
C 1.1554 1.9684 1.0127
H 0.8622 -0.2317 -1.1497
F 2.1571 1.4159 0.3124
H -0.2994 -3.7137 -1.2723
C -0.5070 -1.8043 -0.6455
H -1.8615 -1.3239 0.5198
O -1.5686 -2.1674 0.0263
C -0.1701 1.8506 0.3064
O -1.7111 0.1478 0.8926
H -0.0434 2.2737 -0.6889
H 0.9290 -2.6336 -1.8270
N 0.0386 -2.7778 -1.3933
C -0.6876 0.4265 0.2253

### Nc1ccc(C2=CCC[C@@H]2CC(=O)O)cc1, C13H15NO2

Harmonic vibrations (cm^-1): 26, 31, 42, 75, 98, 140, 145, 186, 241, 283, 284, 325, 353, 369, 414, 431, 480, 515, 525, 596, 607, 630, 643, 651, 660, 685, 737, 807, 828, 829, 842, 852, 867, 896, 918, 943, 956, 972, 977, 1008, 1030, 1036, 1089, 1093, 1105, 1148, 1153, 1178, 1204, 1223, 1238, 1261, 1286, 1301, 1310, 1322, 1332, 1338, 1358, 1364, 1376, 1421, 1464, 1467, 1490, 1508, 1558, 1623, 1655, 1672, 1674, 1812, 3016, 3043, 3060, 3075, 3078, 3093, 3111, 3170, 3172, 3189, 3193, 3196, 3568, 3670, 3770
Zero-point energy: 162.0 kcal/mol
Entropy at 298.15 K (vibrations below 60 cm^-1 counted as 60): 508.7 J/(mol K)
Rotational constants (GHz): 0.870, 0.291, 0.238

31
Nc1ccc(C2=CCC[C@@H]2CC(=O)O)cc1 C13H15NO2
H -1.8143 3.0843 -1.3706
O -2.9432 -3.0969 1.2076
O -2.5708 -1.4852 2.7151
C 0.8880 -0.2211 0.4471
H 2.2075 0.2792 -1.8792
C 0.5402 0.7442 -0.6034
H 0.2345 -2.2875 2.9528
C 2.0650 -0.8422 0.6210
H -0.6797 0.1021 1.9268
H -0.6417 -2.5471 0.4179
C 2.0344 -1.8230 1.7587
H 0.2980 3.8422 -4.1799
H -1.5758 -1.1626 -0.0926
N -0.4766 3.5122 -3.6289
C 1.3320 0.9001 -1.7485
C -0.9260 2.4755 -1.4810
C -0.1272 -0.7134 1.4607
C -1.1303 -1.6423 0.7831
C -0.5984 1.5480 -0.5004
C 0.7447 -1.4370 2.5021
C -0.1218 2.6288 -2.6086
C -2.2623 -2.0345 1.6894
H 2.0001 -2.8497 1.3811
H -1.2404 1.4630 0.3656
H 1.6391 1.9110 -3.6093
H -1.0653 4.2726 -3.3329
H 0.9874 -0.7414 3.3043
H 2.9403 -0.6881 0.0053
C 1.0137 1.8217 -2.7302
H 2.9144 -1.7563 2.3987
H -3.6651 -3.2566 1.8284

### O=C(Nc1ccccc1)N[C@@H]1CCCc2ncnnc21, C14H15N5O

Harmonic vibrations (cm^-1): 20, 27, 48, 69, 78, 102, 122, 166, 201, 239, 262, 284, 303, 355, 371, 412, 426, 436, 458, 469, 509, 511, 547, 570, 595, 625, 650, 671, 702, 728, 763, 770, 791, 838, 843, 854, 862, 890, 908, 915, 942, 975, 982, 1002, 1014, 1020, 1049, 1060, 1068, 1090, 1111, 1113, 1152, 1165, 1173, 1184, 1201, 1215, 1226, 1248, 1266, 1278, 1290, 1327, 1342, 1349, 1358, 1377, 1381, 1386, 1394, 1457, 1472, 1474, 1501, 1507, 1517, 1537, 1572, 1578, 1587, 1646, 1655, 1764, 2993, 3033, 3037, 3045, 3097, 3104, 3127, 3163, 3186, 3195, 3208, 3210, 3254, 3549, 3631
Zero-point energy: 177.6 kcal/mol
Entropy at 298.15 K (vibrations below 60 cm^-1 counted as 60): 544.7 J/(mol K)
Rotational constants (GHz): 0.958, 0.140, 0.126

35
O=C(Nc1ccccc1)N[C@@H]1CCCc2ncnnc21 C14H15N5O
H -1.3387 2.6287 -4.0023
H 1.7030 -5.1757 2.4529
H 3.5458 -4.7150 4.0410
C -2.1343 2.6903 -2.0690
C 1.3791 -3.1273 1.9534
H 0.3355 1.0517 -2.6088
H -0.0452 1.2804 0.7577
H -2.4838 -0.0375 -3.0739
O -0.0446 -1.7039 -0.1113
H -0.1330 -0.6380 -2.3982
H 0.5838 -3.3326 1.2580
C 2.0217 -4.1583 2.6315
C -1.0044 0.6906 -0.9729
H -3.0984 5.4170 -0.6331
C -2.0638 2.0498 -3.4236
H 4.2517 -2.3668 4.4337
C -2.6440 4.4436 -0.7499
H -1.3408 0.2583 -4.3664
H -1.8127 -0.0187 -0.7551
H 1.5644 0.1906 1.8154
N 0.0249 0.5714 0.0404
N -2.6824 3.8909 -1.9679
H -3.0251 2.1838 -3.9184
N -2.0843 3.9366 0.3391
C -0.5001 0.3852 -2.3783
N -1.5435 2.7219 0.2366
C 0.3536 -0.7041 0.4567
C -1.5839 2.0832 -0.9227
C 3.4502 -2.5882 3.7433
C 3.0549 -3.9035 3.5242
N 1.1901 -0.7028 1.5482
C -1.6375 0.5863 -3.3716
C 2.8212 -1.5498 3.0733
H 3.1350 -0.5275 3.2456
C 1.7855 -1.8108 2.1726

### C=CO[C@@H](C=C)C(N)=O, C6H9NO2

Harmonic vibrations (cm^-1): 57, 90, 110, 170, 201, 218, 268, 310, 318, 434, 538, 562, 587, 626, 654, 714, 746, 858, 922, 950, 957, 988, 990, 1025, 1042, 1098, 1148, 1235, 1294, 1318, 1355, 1366, 1391, 1447, 1453, 1614, 1679, 1698, 1774, 3054, 3163, 3177, 3185, 3212, 3259, 3272, 3609, 3748
Zero-point energy: 91.3 kcal/mol
Entropy at 298.15 K (vibrations below 60 cm^-1 counted as 60): 404.1 J/(mol K)
Rotational constants (GHz): 1.874, 1.582, 1.070

18
C=CO[C@@H](C=C)C(N)=O C6H9NO2
C 1.3513 -2.0096 -0.7303
C 1.3289 -1.3711 0.4384
H 1.2624 2.0178 -1.8456
C -1.6633 0.6566 0.6960
N 0.9168 1.4795 -1.0732
C -1.6091 0.9749 1.9857
H 2.0423 -1.5789 1.2222
O 0.4676 -0.3935 0.8397
H -2.5030 0.9500 0.0790
H -1.0275 -1.0389 -0.4281
H 0.6655 -1.8123 -1.5395
O -0.8308 0.6797 -2.2822
H 2.1059 -2.7650 -0.8779
H 1.4557 1.3973 -0.2321
C -0.1737 0.7084 -1.2603
C -0.6046 -0.1099 -0.0384
H -2.4122 1.5317 2.4444
H -0.7724 0.6834 2.6022